Computed electron affinities of radicals (isolated molecules, 298.15 K, machine-learned potential, ±0.03 eV)

radical: anion, electron affinity (eV)
- [CH2]C(=O)c1cccc(OCN(C)C)c1: [CH2-]C(=O)c1cccc(OCN(C)C)c1, 2.104